Enthalpies of isomers (calculated, gas phase, 298.15 K)

**C10H11N5O4S2 (±1.3 kJ/mol)**

isomer	ΔH relative to the lowest isomer listed (kJ/mol)
O=S(=O)(N[C@H]1c2ccncc2S[C@H]1CCO)c1nnon1	0.0
O=S(=O)(N[C@H]1c2ccncc2S[C@@H]1CCO)c1nnon1	0.4

**C11H17NO (±1 kJ/mol)**

isomer	ΔH relative to the lowest isomer listed (kJ/mol)
N#C[C@H]1CCO[C@@H]2CCCCC[C@@H]12	0.0
N#C[C@H]1CCO[C@@H]2CCCCC[C@H]12	17.8
N#C[C@H]1CCO[C@H]2CCCCC[C@H]12	0.1
N#C[C@H]1CCO[C@H]2CCCCC[C@@H]12	2.0

**C4H8F2 (±1.2 kJ/mol)**

isomer	ΔH relative to the lowest isomer listed (kJ/mol)
C[C@H](F)CCF	12.2
CC(C)(F)CF	0.0
CC(CF)CF	27.2

**C8H11N3 (±2 kJ/mol)**

isomer	ΔH relative to the lowest isomer listed (kJ/mol)
C=C[C@H](N)c1ccnc(C)n1	72.6
C=C(c1cnccn1)N(C)C	140.2
c1nnc2c(n1)CCCCC2	100.3
CN(C)[C@H]1Cc2ncncc21	191.8
c1ncc2c(n1)NCCCC2	0.0
CC(C)(C)n1cnc(C#N)c1	28.1

**C11H10BF3O3 (±1.2 kJ/mol)**

isomer	ΔH relative to the lowest isomer listed (kJ/mol)
O=C(/C=C\c1ccc(C(F)(F)F)cc1)CB(O)O	19.8
O=C(/C=C/c1ccc(C(F)(F)F)cc1)CB(O)O	0.0

**C5H7N3O3S (±0.9 kJ/mol)**

isomer	ΔH relative to the lowest isomer listed (kJ/mol)
CS(=O)(=O)/C(=N/O)c1cnc[nH]1	0.0
CS(=O)(=O)/C(=N\O)c1cnc[nH]1	18.8

**C6H2F3N3O (±2 kJ/mol)**

isomer	ΔH relative to the lowest isomer listed (kJ/mol)
N#Cc1nccnc1OC(F)(F)F	24.3
N#Cc1ncncc1OC(F)(F)F	34.5
N#Cc1nccc(OC(F)(F)F)n1	0.0

**C11H17NO3S (±3 kJ/mol)**

isomer	ΔH relative to the lowest isomer listed (kJ/mol)
COc1ccc([C@H](CN)CS(C)(=O)=O)cc1	60.5
COCC(=O)C[C@H](C)CCOc1ccsn1	99.9
COc1cccc(S(=O)(=O)NCC(C)C)c1	54.0
CC(C)(C)c1cccc(S(=O)(=O)NCO)c1	2.9
CC(C)c1cccc(S(=O)(=O)NCCO)c1	23.2
COC(Cc1ccc(N)cc1)(OC)[S@](C)=O	141.1
COCNS(=O)(=O)c1cccc(C(C)C)c1	58.5
CC(C)(C)c1ccc(OCS(N)(=O)=O)cc1	36.5
CCc1c(NC)sc(CCO)c1C(=O)OC	23.4
CCO[C@]1(C#N)CC[C@@H](OC)[C@]1(S)C(C)=O	110.7
CC(C)CNS(=O)(=O)c1cccc(CO)c1	32.6
CC(C)(C)CNS(=O)(=O)c1cccc(O)c1	0.0